# Bonds broken and formed (calculated, isolated molecules, 298.15 K, bond dissociation enthalpies in kJ/mol, ±2 kJ/mol)

CC(C)(C)C1CCCC1(Cl)CSc1ncco1 + C (methane) → CC(C)(C)C1CCCC1(C)Cl + CSc1ncco1: ΔH 11.0 kJ/mol
  broken: C-C in CC(C)(C)C1CCCC1(Cl)CSc1ncco1 319.9, C-H in C (methane) 438.0
  formed: C-C in CC(C)(C)C1CCCC1(C)Cl 345.2, C-H in CSc1ncco1 401.7

CC(C)(C)C1CCCN1 + ClCl (chlorine) → CC(C)(C)Cl + ClC1CCCN1: ΔH -132.6 kJ/mol
  broken: C-C in CC(C)(C)C1CCCN1 329.3, Cl-Cl in ClCl (chlorine) 242.0
  formed: C-Cl in CC(C)(C)Cl 357.3, C-Cl in ClC1CCCN1 346.6